# Electron affinities of radicals (computed, isolated molecules, 298.15 K, ±0.5 kcal/mol)

radical: anion, electron affinity (kcal/mol)
C=CC([NH])NC=CCc1ccccc1: C=CC([NH-])NC=CCc1ccccc1, 36.9
C=CC(N)[N]C=CCc1ccccc1: C=CC(N)[N-]C=CCc1ccccc1, 37.1
C=C(C=CCC[O])CCl: C=C(C=CCC[O-])CCl, 51.7
CCc1nccc(C[O])n1: CCc1nccc(C[O-])n1, 55.6
C#CCN=CC=C[O]: C#CCN=CC=C[O-], 62.7
[C]#CCN=CC=CO: [C-]#CCN=CC=CO, 73.0
[O]C(=O)c1cccc(S(=O)(=O)NCBr)c1: O=C([O-])c1cccc(S(=O)(=O)NCBr)c1, 93.7